# Computed geometry and vibrations (isolated molecules, Å, at the energy minimum)

## CN(C)[C@@]1([N+](=O)[O-])CC[C@H](CN[C@@H]2CCCOC2)[C@H](O)C1, C14H27N3O4

48
C14H27N3O4
H 2.26 2.26 0.20
H -1.33 -0.73 -0.84
H 2.64 0.80 1.12
H -1.06 -2.86 -5.20
N 0.21 -2.04 -1.36
O -0.88 3.26 2.25
C -0.50 -2.66 -2.48
H -1.19 -2.08 0.26
C -2.79 -3.34 -4.05
H -1.81 -1.00 -2.89
H 0.84 3.98 3.99
H -0.29 -0.97 -3.79
H -0.30 1.24 3.47
O 0.47 3.81 0.65
H 2.28 3.37 4.82
C 1.46 3.09 4.16
O -2.17 -4.28 -3.19
C 1.83 1.43 0.76
H 0.79 -2.73 -0.91
C -0.61 -1.38 -0.35
H -2.37 -3.12 -1.50
H 1.05 -1.18 0.98
C -0.54 -0.01 1.75
H -3.59 -2.82 -3.50
H 1.06 0.19 3.15
C 0.32 0.84 2.68
C -1.09 -1.63 -3.43
H -1.86 1.43 1.81
H -3.25 -3.92 -4.85
H 0.25 -3.23 -3.03
C 2.97 3.53 2.37
H 3.55 3.10 1.56
N 2.04 2.56 2.93
C -1.79 -2.33 -4.58
C 0.91 0.63 -0.16
N 0.12 3.08 1.56
H 0.13 1.27 -0.57
H 2.47 4.44 1.99
H 0.87 2.34 4.67
H 3.66 3.82 3.15
C -1.59 -3.64 -2.06
H 1.49 0.25 -1.01
H -0.91 -0.86 2.34
C 0.26 -0.54 0.57
H -2.31 -1.61 -5.22
H -1.18 -4.43 -1.43
C 1.12 1.95 2.00
O -1.65 0.71 1.22

Frequencies (harmonic, cm-1): 15, 30, 36, 47, 72, 83, 109, 140, 155, 163, 197, 212, 224, 229, 242, 250, 266, 281, 326, 347, 355, 356, 361, 376, 397, 405, 427, 433, 460, 486, 508, 526, 532, 564, 599, 642, 694, 740, 760, 786, 818, 836, 845, 871, 885, 889, 926, 937, 939, 966, 981, 987, 1007, 1029, 1041, 1051, 1060, 1070, 1103, 1116, 1128, 1131, 1140, 1144, 1154, 1178, 1184, 1191, 1200, 1205, 1215, 1238, 1246, 1259, 1281, 1293, 1308, 1314, 1318, 1327, 1335, 1340, 1350, 1357, 1362, 1370, 1380, 1387, 1388, 1398, 1409, 1411, 1418, 1427, 1450, 1452, 1477, 1480, 1484, 1494, 1496, 1500, 1502, 1505, 1505, 1506, 1513, 1519, 1520, 1525, 1580, 2962, 2976, 2983, 2985, 2988, 2994, 2995, 3028, 3037, 3038, 3045, 3056, 3063, 3085, 3086, 3094, 3102, 3105, 3106, 3109, 3113, 3128, 3142, 3163, 3164, 3511, 3812
Zero-point energy: 266.4 kcal/mol
Entropy at 298.15 K (vibrations below 60 cm^-1 counted as 60): 623.2 J/(mol K)
Rotational constants (GHz): 0.830, 0.119, 0.119

## COC/N=C\S, C3H7NOS

13
C3H7NOS
O 1.30 1.03 -0.56
H 0.77 -0.73 -1.35
C -1.62 -0.90 -0.28
H 1.66 1.23 1.47
H 0.92 -0.73 0.43
H -2.69 -0.75 -0.18
H -2.34 -3.10 -0.33
C 1.26 1.80 0.62
H 1.89 2.67 0.45
N -0.85 0.10 -0.30
H 0.24 2.12 0.85
C 0.57 -0.15 -0.44
S -1.11 -2.59 -0.39

Frequencies (harmonic, cm-1): 41, 132, 154, 202, 260, 356, 464, 476, 607, 741, 855, 957, 992, 1001, 1084, 1182, 1190, 1237, 1329, 1348, 1414, 1472, 1490, 1497, 1522, 1667, 2723, 2948, 3006, 3058, 3086, 3151, 3155
Zero-point energy: 64.0 kcal/mol
Entropy at 298.15 K (vibrations below 60 cm^-1 counted as 60): 356.8 J/(mol K)
Rotational constants (GHz): 9.359, 1.264, 1.184

## CC(C)[C@@H](OC(F)(F)F)c1ccccc1, C11H13F3O

28
C11H13F3O
H 0.80 -0.96 1.01
H -2.52 0.80 -3.02
H -2.00 0.95 -0.61
H 2.61 0.76 0.37
H 0.12 1.02 3.20
C -0.29 -0.34 -0.73
H 2.23 2.47 0.52
F -2.50 -1.65 2.62
C 1.82 1.51 0.23
H 1.34 2.23 2.82
F -0.39 -2.02 2.85
H 1.58 1.54 -0.83
H 1.33 -1.68 -1.16
H -1.11 -0.59 -4.50
H 0.81 -1.84 -3.57
C 0.06 -0.20 0.73
C 0.61 1.17 1.09
C -1.34 -1.63 1.99
C -1.37 0.35 -1.26
C -0.88 -0.52 -3.45
O -1.13 -0.39 1.54
H -0.18 1.90 0.88
C 0.20 -1.22 -2.92
C 0.49 -1.13 -1.57
H 1.76 0.52 2.80
F -1.37 -2.54 1.01
C 0.97 1.24 2.57
C -1.67 0.26 -2.61

Frequencies (harmonic, cm-1): 28, 41, 52, 60, 92, 130, 198, 216, 230, 245, 293, 308, 348, 402, 409, 424, 457, 489, 545, 617, 624, 638, 668, 683, 711, 773, 843, 860, 876, 894, 933, 937, 969, 982, 989, 1008, 1019, 1049, 1058, 1100, 1148, 1168, 1175, 1184, 1199, 1207, 1234, 1272, 1293, 1317, 1333, 1348, 1356, 1392, 1405, 1409, 1425, 1490, 1495, 1500, 1510, 1521, 1534, 1636, 1656, 3029, 3032, 3037, 3059, 3104, 3110, 3129, 3138, 3172, 3182, 3190, 3200, 3210
Zero-point energy: 140.1 kcal/mol
Entropy at 298.15 K (vibrations below 60 cm^-1 counted as 60): 501.2 J/(mol K)
Rotational constants (GHz): 0.802, 0.465, 0.354